Conformers (computed, gas phase, atoms numbered as in the SMILES, hydrogens last, ±0.1 kcal/mol):

CO[C@@H]1CC[C@@H]2C[C@](CCO)(C(F)F)OCC[C@@H]21

conformer: shape | relative energy (kcal/mol)
1: C1-O2-C3-C4 -69°; C7-C8-C9-C10 -179°; C8-C9-C10-O11 -68°; C9-C10-O11-H34 40°; C7-C8-C12-F13 67°; hydrogen bond O11-H···O15 1.94 Å | 0.00
2: C1-O2-C3-C4 -69°; C7-C8-C9-C10 158°; C8-C9-C10-O11 -76°; C9-C10-O11-H34 58°; C7-C8-C12-F13 -56°; hydrogen bond O11-H···O15 2.00 Å | 1.70
3: C1-O2-C3-C4 -172°; C7-C8-C9-C10 -45°; C8-C9-C10-O11 -62°; C9-C10-O11-H34 -175°; C7-C8-C12-F13 -57° | 2.76
4: C1-O2-C3-C4 -69°; C7-C8-C9-C10 -61°; C8-C9-C10-O11 69°; C9-C10-O11-H34 -177°; C7-C8-C12-F13 58° | 2.91
5: C1-O2-C3-C4 -171°; C7-C8-C9-C10 -63°; C8-C9-C10-O11 172°; C9-C10-O11-H34 172°; C7-C8-C12-F13 170° | 3.20

CO[C@@H]1CC[C@@H]2C[C@](CCO)(C(F)F)OCC[C@H]21

1: C1-O2-C3-C4 -72°; C7-C8-C9-C10 165°; C8-C9-C10-O11 -75°; C9-C10-O11-H34 53°; C7-C8-C12-F13 -60°; hydrogen bond O11-H···O15 1.97 Å | 0.00
2: C1-O2-C3-C4 -74°; C7-C8-C9-C10 153°; C8-C9-C10-O11 -76°; C9-C10-O11-H34 61°; C7-C8-C12-F13 -65°; hydrogen bond O11-H···O15 2.01 Å | 1.74
3: C1-O2-C3-C4 -142°; C7-C8-C9-C10 57°; C8-C9-C10-O11 62°; C9-C10-O11-H34 -23°; C7-C8-C12-F13 -59°; hydrogen bond O11-H···O15 1.94 Å | 2.43
4: C1-O2-C3-C4 -71°; C7-C8-C9-C10 178°; C8-C9-C10-O11 -176°; C9-C10-O11-H34 68°; C7-C8-C12-F13 -56° | 2.91

CO[C@@H]1CC[C@H]2C[C@@](CCO)(C(F)F)OCC[C@@H]21

1: C1-O2-C3-C4 -79°; C7-C8-C9-C10 -56°; C8-C9-C10-O11 -65°; C9-C10-O11-H34 30°; C7-C8-C12-F13 -57°; hydrogen bond O11-H···O15 1.99 Å | 0.00
2: C1-O2-C3-C4 -73°; C7-C8-C9-C10 -55°; C8-C9-C10-O11 -64°; C9-C10-O11-H34 27°; C7-C8-C12-F13 -175°; hydrogen bond O11-H···O15 1.98 Å | 0.08
3: C1-O2-C3-C4 -79°; C7-C8-C9-C10 179°; C8-C9-C10-O11 173°; C9-C10-O11-H34 -68°; C7-C8-C12-F13 -63° | 0.96
4: C1-O2-C3-C4 -144°; C7-C8-C9-C10 -168°; C8-C9-C10-O11 -72°; C9-C10-O11-H34 178°; C7-C8-C12-F13 59° | 0.96
5: C1-O2-C3-C4 -79°; C7-C8-C9-C10 -60°; C8-C9-C10-O11 -171°; C9-C10-O11-H34 179°; C7-C8-C12-F13 60° | 1.49

CO[C@@H]1CC[C@@H]2C[C@@]2([N+](=O)[O-])CC1

1: C1-O2-C3-C4 -155°; C7-C8-N9-O10 149° | 0.00
2: C1-O2-C3-C4 -164°; C7-C8-N9-O10 -38° | 0.67
3: C1-O2-C3-C4 -61°; C7-C8-N9-O10 131° | 1.67